Computed proton affinities of CP(C)C=S (gas phase, 298.15 K, ±0.017 eV):

ion formed: atom | proton affinity (eV)
- C[PH+](C)C=S: P | 9.320
- CP(C)C=[SH+]: S | 9.048